Calculated enthalpies of isomers (gas phase, 298.15 K, ±0.01 eV)

C9H17NO2:

isomer: enthalpy above the lowest of these (eV)
- C/N=C(\CC(=O)OC)C(C)(C)C: 0.000
- C/N=C(/CC(=O)OC)C(C)(C)C: 0.236

C8H14O4:

- CO[C@@H]1CCC[C@@H](C(=O)OO)C1: 0.000
- CO[C@@H]1CCC[C@H](C(=O)OO)C1: 0.022